## Calculated proton affinities (isolated molecules, 298.15 K, ±0.6 kcal/mol)

### COc1ccncc1NC(C)=O

ion formed: atom | proton affinity (kcal/mol)
- COc1cc[nH+]cc1NC(C)=O: N | 234.6
- COc1ccncc1NC(C)=[OH+]: O | 215.2

### CC(C)CNS(=O)(=O)c1cccc([N+](=O)[O-])c1

- CC(C)CNS(=O)(=[OH+])c1cccc([N+](=O)[O-])c1: O | 193.8

### CC(=O)Oc1cccc2ccc(Br)cc12

- CC(=O)[OH+]c1cccc2ccc(Br)cc12: O | 182.0

### O=P(O)(O)OC1CCCO1

- OP(O)(=[OH+])OC1CCCO1: O | 212.3

### COC(=O)CC(=O)C(=O)Cc1ccco1

- COC(=[OH+])CC(=O)C(=O)Cc1ccco1: O | 206.4

### CCc1ccnc(C(C)C)c1

- CCc1cc[nH+]c(C(C)C)c1: N | 232.4